## Calculated electron affinities of radicals (gas phase, 298.15 K, ±0.7 kcal/mol)

radical                                    anion                                       electron affinity (kcal/mol)
[NH]C(=O)c1nc(Oc2cc([N+](=O)[O-])nnn2)ns1  [NH-]C(=O)c1nc(Oc2cc([N+](=O)[O-])nnn2)ns1  97.5